**Computed conformers (gas phase, atoms numbered as in the SMILES, hydrogens last, from a machine-learned potential, ±0.004 eV)**

CCN(C)/C=C/Oc1ccccc1:

conformer: shape | energy above the lowest (eV)
1: C1-C2-N3-C4 -66°; C2-N3-C5-C6 -147°; C5-C6-O7-C8 -134°; C6-O7-C8-C9 15° | 0.000
2: C1-C2-N3-C4 -65°; C2-N3-C5-C6 -146°; C5-C6-O7-C8 -131°; C6-O7-C8-C9 -165° | 0.000
3: C1-C2-N3-C4 -66°; C2-N3-C5-C6 -144°; C5-C6-O7-C8 128°; C6-O7-C8-C9 165° | 0.005
4: C1-C2-N3-C4 -66°; C2-N3-C5-C6 -146°; C5-C6-O7-C8 25°; C6-O7-C8-C9 -133° | 0.117

CCN(C)/C=C\SC:

1: C1-C2-N3-C4 76°; C2-N3-C5-C6 -17°; C5-C6-S7-C8 136° | 0.000
2: C1-C2-N3-C4 -79°; C2-N3-C5-C6 24°; C5-C6-S7-C8 74° | 0.015
3: C1-C2-N3-C4 -70°; C2-N3-C5-C6 -159°; C5-C6-S7-C8 137° | 0.024
4: C1-C2-N3-C4 71°; C2-N3-C5-C6 158°; C5-C6-S7-C8 -124° | 0.024
5: C1-C2-N3-C4 -70°; C2-N3-C5-C6 -158°; C5-C6-S7-C8 -102° | 0.024